Bond lengths and angles of O=C(O)Cc1ccc(C(=O)O)cc1, calculated (gas phase, atoms numbered as in the SMILES, hydrogens last)

| bond | length (Å) |
| --- | --- |
| O1=C2 | 1.202 |
| C2-O3 | 1.348 |
| C2-C4 | 1.508 |
| C4-C5 | 1.510 |
| C5:C6 | 1.394 |
| C6:C7 | 1.387 |
| C7:C8 | 1.393 |
| C8-C9 | 1.482 |
| C9=O10 | 1.205 |
| C9-O11 | 1.349 |
| C8:C12 | 1.394 |
| C12:C13 | 1.388 |
| C13:C5 | 1.395 |
| O3-H14 | 0.966 |
| C4-H15 | 1.087 |
| C4-H16 | 1.088 |
| C6-H17 | 1.081 |
| C7-H18 | 1.080 |
| O11-H19 | 0.965 |
| C12-H20 | 1.079 |
| C13-H21 | 1.082 |

| angle | value (degrees) |
| --- | --- |
| O1-C2-O3 | 123.0 |
| O1-C2-C4 | 125.3 |
| O3-C2-C4 | 111.7 |
| C2-C4-C5 | 109.6 |
| C4-C5-C6 | 120.7 |
| C4-C5-C13 | 119.9 |
| C6-C5-C13 | 119.4 |
| C5-C6-C7 | 120.4 |
| C6-C7-C8 | 119.9 |
| C7-C8-C9 | 118.0 |
| C7-C8-C12 | 120.0 |
| C9-C8-C12 | 122.0 |
| C8-C9-O10 | 124.7 |
| C8-C9-O11 | 113.0 |